Calculated geometry and vibrations (gas phase, Å, at the energy minimum):

C[C@@H]1CC[C@@H](NC(=O)Nc2ccccc2)C[C@H]1S(N)(=O)=O, C14H21N3O3S

42
C[C@@H]1CC[C@@H](NC(=O)Nc2ccccc2)C[C@H]1S(N)(=O)=O
C -2.57 2.77 -4.40
N -2.63 -1.18 2.51
N 0.14 0.76 -2.83
H -0.95 -0.37 0.80
H 2.63 -1.48 0.62
H 0.92 0.27 -3.24
H 2.54 -1.88 4.90
H -0.13 0.09 3.10
H -3.44 3.33 -4.11
O -0.59 1.65 -0.84
C 0.15 0.91 -1.46
C 1.14 0.06 0.60
C -2.22 2.66 -5.74
C 0.04 -0.90 2.66
H 2.44 0.39 3.02
H 0.83 -2.28 5.10
C -1.09 1.93 -6.09
C -0.00 -0.80 1.13
C -0.68 1.43 -3.76
H 1.44 -0.68 -1.34
C 1.38 -1.48 3.14
O -1.17 -3.20 2.68
H 0.08 -1.81 0.71
H -0.80 1.84 -7.12
H 3.46 -1.03 2.90
H 1.47 -2.48 2.71
C 2.48 -0.49 1.06
H -2.82 3.14 -6.50
H 1.34 -0.60 5.12
O -1.50 -1.70 4.64
H 1.01 1.07 0.97
C -0.33 1.32 -5.11
C 2.51 -0.61 2.58
S -1.33 -1.89 3.23
C 1.52 -1.57 4.66
H 0.55 0.75 -5.39
H -2.08 2.25 -2.36
H -3.03 -1.76 1.79
N 1.12 0.14 -0.85
H -3.31 -0.90 3.21
H 3.28 0.16 0.71
C -1.81 2.16 -3.40

Harmonic vibrations (cm^-1): 17, 20, 35, 47, 63, 65, 93, 122, 158, 186, 198, 213, 228, 237, 238, 272, 284, 308, 336, 354, 375, 384, 408, 413, 422, 438, 462, 485, 503, 511, 530, 569, 579, 623, 627, 653, 702, 761, 767, 775, 783, 819, 842, 853, 873, 899, 909, 914, 943, 972, 981, 994, 1002, 1015, 1029, 1050, 1057, 1067, 1084, 1092, 1111, 1125, 1144, 1158, 1173, 1174, 1180, 1196, 1201, 1219, 1244, 1272, 1277, 1286, 1310, 1333, 1340, 1344, 1349, 1358, 1376, 1391, 1396, 1402, 1412, 1428, 1472, 1489, 1495, 1504, 1508, 1510, 1526, 1538, 1573, 1592, 1646, 1654, 1764, 3007, 3016, 3029, 3030, 3039, 3051, 3070, 3080, 3088, 3107, 3122, 3152, 3162, 3186, 3195, 3210, 3254, 3542, 3604, 3631, 3657
Zero-point energy: 923 kJ/mol
Entropy at 298.15 K (vibrations below 60 cm^-1 counted as 60): 620.3 J/(mol K)
Rotational constants (GHz): 0.629, 0.112, 0.101

C[C@@H]1CC[C@](NC(=O)c2cc(N)nc(C(F)F)c2)(C(=O)O)C1, C14H17F2N3O3

39
C[C@@H]1CC[C@](NC(=O)c2cc(N)nc(C(F)F)c2)(C(=O)O)C1
H 4.10 0.11 -3.70
N 0.36 0.16 0.58
O 1.97 0.41 2.61
N -5.02 -2.13 -0.76
C -2.35 -0.05 1.56
H -1.71 0.51 2.23
C -2.85 -1.09 -0.53
C -4.12 -1.40 -0.02
C -0.61 -0.10 -0.31
F -3.15 0.18 4.20
N -4.50 -1.06 1.21
H -5.97 -2.08 -0.43
H 4.13 1.02 2.25
H 0.88 1.99 -1.07
H 3.72 -1.48 -3.04
C 2.46 0.61 1.53
C -1.96 -0.42 0.27
H 1.77 -1.42 -0.85
C -4.16 0.01 3.31
H 4.81 -0.39 -2.17
H 2.86 2.31 -2.43
C 2.93 1.61 -1.60
O 3.75 0.97 1.37
O -0.43 -0.09 -1.52
C 1.83 1.84 -0.57
H 3.91 1.73 -1.14
H -4.92 -2.10 -1.76
F -4.79 1.22 3.20
C 1.72 0.50 0.21
H 3.34 -0.89 -0.25
C 2.72 0.16 -2.03
H -2.56 -1.37 -1.54
H 0.19 0.05 1.57
C 2.41 -0.56 -0.71
H 1.83 0.12 -2.65
C 3.90 -0.44 -2.78
H 2.01 2.68 0.10
H -4.87 -0.71 3.70
C -3.62 -0.39 1.96

Harmonic vibrations (cm^-1): 15, 24, 37, 50, 62, 71, 111, 114, 128, 160, 179, 204, 210, 225, 240, 272, 282, 289, 318, 342, 360, 392, 396, 418, 431, 438, 476, 502, 526, 554, 566, 582, 587, 595, 622, 659, 670, 722, 754, 768, 779, 787, 826, 844, 856, 880, 891, 908, 946, 951, 971, 990, 1009, 1013, 1035, 1074, 1091, 1099, 1104, 1130, 1138, 1156, 1163, 1176, 1195, 1247, 1256, 1265, 1281, 1290, 1298, 1311, 1335, 1351, 1368, 1374, 1382, 1399, 1408, 1418, 1432, 1475, 1482, 1486, 1504, 1505, 1507, 1509, 1557, 1618, 1645, 1672, 1724, 1800, 3026, 3046, 3054, 3068, 3071, 3099, 3105, 3108, 3126, 3126, 3128, 3205, 3215, 3590, 3601, 3710, 3772
Zero-point energy: 815 kJ/mol
Entropy at 298.15 K (vibrations below 60 cm^-1 counted as 60): 622.9 J/(mol K)
Rotational constants (GHz): 0.479, 0.144, 0.118

C[C@@H]1CC[C@H](NC(=O)c2conc2N)[C@@H]1[Si](C)(C)C, C13H23N3O2Si

42
C[C@@H]1CC[C@H](NC(=O)c2conc2N)[C@@H]1[Si](C)(C)C
H -2.38 -0.30 -0.83
H -1.71 -3.65 0.88
H -0.74 0.31 1.28
O -2.09 3.95 2.07
H -1.14 -2.58 -2.84
O 1.84 2.06 0.87
C 1.05 -1.70 2.05
C -0.32 2.79 1.41
H 0.51 -3.82 2.03
H -0.79 -1.36 -4.06
H 1.80 4.17 0.67
H 1.94 -3.42 1.08
H 1.44 1.39 -1.63
C 0.12 -2.80 0.12
Si -0.08 -0.56 -1.82
H 1.70 -1.76 -0.83
H 0.17 -1.51 2.66
C -1.70 0.31 -1.42
H -2.21 0.55 -2.36
C -1.37 -2.72 0.44
C -0.12 4.19 1.21
H -1.97 -2.54 -0.46
N -1.16 4.89 1.60
H -1.53 1.25 -0.89
H 0.51 -2.36 -3.42
C 0.95 -3.07 1.37
H 1.92 -1.61 2.70
H 2.03 0.24 -2.83
H 1.12 5.74 0.82
C -0.41 -1.83 -3.16
C 0.74 -1.48 -0.39
H -1.59 -1.92 1.15
C 0.68 1.75 1.12
C 1.14 0.72 -2.44
H 0.26 -3.59 -0.62
N 0.24 0.47 1.16
H 0.70 1.32 -3.24
N 0.98 4.76 0.64
C -1.56 2.73 1.95
H 2.10 -0.25 0.78
H -2.18 1.92 2.30
C 1.10 -0.68 0.89

Harmonic vibrations (cm^-1): 16, 27, 35, 60, 77, 94, 110, 132, 158, 165, 171, 176, 189, 194, 202, 223, 224, 237, 258, 271, 274, 304, 350, 391, 411, 418, 440, 463, 477, 513, 571, 594, 618, 627, 655, 687, 698, 705, 706, 723, 740, 765, 781, 785, 821, 840, 859, 860, 865, 868, 879, 906, 914, 923, 935, 978, 1012, 1039, 1059, 1073, 1089, 1146, 1149, 1176, 1188, 1195, 1221, 1256, 1273, 1288, 1291, 1300, 1301, 1310, 1318, 1328, 1331, 1349, 1384, 1400, 1415, 1460, 1462, 1466, 1470, 1474, 1481, 1484, 1491, 1500, 1510, 1511, 1536, 1573, 1627, 1660, 1720, 2976, 3023, 3024, 3026, 3027, 3041, 3051, 3057, 3092, 3096, 3102, 3105, 3106, 3107, 3108, 3110, 3113, 3120, 3126, 3252, 3555, 3633, 3691
Zero-point energy: 928 kJ/mol
Entropy at 298.15 K (vibrations below 60 cm^-1 counted as 60): 631.9 J/(mol K)
Rotational constants (GHz): 0.545, 0.215, 0.196

C[C@@H]1CC[C@@H](NC(=O)c2scc3cnncc23)[C@@H]2CNCS[C@@H]21, C16H20N4OS2

43
C[C@@H]1CC[C@@H](NC(=O)c2scc3cnncc23)[C@@H]2CNCS[C@@H]21
H -2.89 5.43 -1.37
C -1.72 2.51 0.24
N -4.65 4.51 2.41
H -2.86 1.77 2.79
H 3.93 -3.66 0.13
C -4.22 4.94 1.26
C 3.35 -0.96 -0.04
H 3.29 -1.34 0.99
C 3.00 -2.07 -1.01
C -0.97 1.26 0.52
C -0.59 -3.52 0.48
C 2.43 0.24 -0.19
H 0.78 -0.52 0.95
H 1.29 -3.20 -1.66
C -2.69 3.08 1.05
H 2.67 1.01 0.55
H -1.05 -2.35 -1.86
H -1.32 -1.67 0.96
O -1.36 0.48 1.38
C 0.97 -0.15 -0.06
H 4.39 -0.65 -0.19
C 3.95 -3.26 -0.88
C -3.22 4.28 0.50
N -4.13 3.35 2.95
H 0.80 -0.86 -2.07
H 4.97 -2.95 -1.11
H -1.50 -0.79 -1.19
H 3.10 -1.67 -2.03
C -2.66 4.60 -0.73
C -3.21 2.68 2.32
H 3.67 -4.06 -1.57
C 0.61 -1.26 -1.06
H 0.46 1.75 -0.86
N 0.13 1.03 -0.24
H -4.68 5.86 0.90
S 1.22 -3.30 0.72
H -0.95 -3.97 1.41
H -0.72 -4.23 -0.33
C -0.87 -1.67 -1.02
N -1.32 -2.32 0.19
H 2.58 0.69 -1.18
C 1.53 -2.47 -0.88
S -1.51 3.45 -1.17

Harmonic vibrations (cm^-1): 14, 27, 39, 84, 93, 112, 122, 144, 159, 167, 198, 204, 220, 231, 269, 276, 281, 327, 372, 378, 385, 391, 412, 415, 434, 461, 474, 485, 499, 518, 536, 555, 595, 626, 665, 683, 702, 715, 719, 767, 793, 807, 810, 830, 859, 884, 889, 890, 913, 916, 919, 926, 969, 973, 977, 1001, 1026, 1034, 1044, 1079, 1095, 1110, 1125, 1133, 1138, 1170, 1184, 1193, 1215, 1231, 1243, 1248, 1267, 1275, 1295, 1305, 1314, 1320, 1322, 1327, 1340, 1350, 1360, 1373, 1390, 1396, 1405, 1414, 1419, 1442, 1471, 1478, 1490, 1490, 1498, 1501, 1504, 1505, 1515, 1519, 1559, 1626, 1707, 2974, 2988, 2996, 3012, 3022, 3034, 3036, 3044, 3072, 3082, 3093, 3096, 3110, 3116, 3127, 3170, 3218, 3250, 3518, 3615
Zero-point energy: 922 kJ/mol
Entropy at 298.15 K (vibrations below 60 cm^-1 counted as 60): 608.4 J/(mol K)
Rotational constants (GHz): 0.547, 0.109, 0.099